Calculated bond dissociation enthalpy by substituent (isolated molecules, 298.15 K, machine-learned potential, ±0.02 eV)

{"substituent": "phenyl", "molecule": "CSCC(F)c1ccccc1", "product": "CSC[CH]c1ccccc1 + [F]", "bond_dissociation_enthalpy_ev": 4.392}
{"substituent": "H", "molecule": "CSCCF", "product": "[CH2]CSC + [F]", "bond_dissociation_enthalpy_ev": 4.839}
{"substituent": "2-oxopropyl", "molecule": "CSCC(F)CC(C)=O", "product": "CSC[CH]CC(C)=O + [F]", "bond_dissociation_enthalpy_ev": 4.871}
{"substituent": "cyanomethyl", "molecule": "CSCC(F)CC#N", "product": "CSC[CH]CC#N + [F]", "bond_dissociation_enthalpy_ev": 4.898}
{"substituent": "fluoro", "molecule": "CSCC(F)F", "product": "CSC[CH]F + [F]", "bond_dissociation_enthalpy_ev": 5.198}